Reaction energies (calculated, gas phase, 298.15 K, ±0.5 to 1.1 kcal/mol)

reaction: type | reaction enthalpy (kcal/mol) | ΔG (kcal/mol)
Clc1ccc(-c2ccccc2)o1 + O[N+](=O)[O-] ⇌ O=[N+]([O-])c1cc(Cl)oc1-c1ccccc1 + O: nitration of the aromatic ring with nitric acid | -23.9 | -22.4
Clc1ccc(-c2ccccc2)o1 + O[N+](=O)[O-] ⇌ O=[N+]([O-])c1ccccc1-c1ccc(Cl)o1 + O: nitration of the aromatic ring with nitric acid | -24.3 | -22.8
Clc1ccc(-c2ccccc2)o1 + ClCl ⇌ Clc1ccc(-c2ccccc2Cl)o1 + Cl: chlorination of the aromatic ring | -27.4 | -26.6
Clc1ccc(-c2ccccc2)o1 + ClCl ⇌ Clc1cc(-c2ccccc2)oc1Cl + Cl: chlorination of the aromatic ring | -25.6 | -25.1
C=CC(C)CC#N + ClCl ⇌ C=CC(CCl)CC#N + Cl: chlorination of a saturated carbon | -28.3 | -27.8
C=CC(C)CC#N + C=CC=C ⇌ CC(CC#N)C1CC=CCC1: Diels-Alder reaction with 1,3-butadiene | -38.9 | -23.9
C=CC(C)CC#N + C ⇌ C=C + CC(C)CC#N: exchange of groups with methane | 4.2 | 3.6
C=CC(C)CC#N + Cl ⇌ CC(Cl)C(C)CC#N: addition of hydrogen chloride to the C=C bond | -17.7 | -6.6
CNC(=O)CCc1ccccc1 + ClCl ⇌ CNC(=O)CC(Cl)c1ccccc1 + Cl: chlorination of a saturated carbon | -29.4 | -28.8
CNC(=O)CCc1ccccc1 + ClCl ⇌ CNC(=O)CCc1ccccc1Cl + Cl: chlorination of the aromatic ring | -30.4 | -29.6
CNC(=O)CCc1ccccc1 + C ⇌ CCCc1ccccc1 + CNC=O: exchange of groups with methane | 9.9 | 6.9
CNC(=O)CCc1ccccc1 + ClCl ⇌ CNC(=O)CCc1ccc(Cl)cc1 + Cl: chlorination of the aromatic ring | -29.5 | -29.1
C=CCCOC(=N)CN(C)C + Br ⇌ CN(C)CC(=N)OCCCCBr: addition of hydrogen bromide to the C=C bond | -17.6 | -6.0
C=CCCOC(=N)CN(C)C + ClCl ⇌ C=CC(Cl)COC(=N)CN(C)C + Cl: chlorination of a saturated carbon | -29.3 | -28.9
C=CCCOC(=N)CN(C)C + C=CC=C ⇌ CN(C)CC(=N)OCCC1CC=CCC1: Diels-Alder reaction with 1,3-butadiene | -39.6 | -24.1
C=CCCOC(=N)CN(C)C + Cl ⇌ CN(C)CC(=N)OCCCCCl: addition of hydrogen chloride to the C=C bond | -15.4 | -4.6
N#CC(O)(CC1CO1)c1ccc([N+](=O)[O-])cc1 + ClCl ⇌ N#CC(O)(CC1CO1)c1ccc([N+](=O)[O-])c(Cl)c1 + Cl: chlorination of the aromatic ring | -21.8 | -21.1
N#CC(O)(CC1CO1)c1ccc([N+](=O)[O-])cc1 + O[N+](=O)[O-] ⇌ N#CC(O)(CC1CO1)c1ccc([N+](=O)[O-])c([N+](=O)[O-])c1 + O: nitration of the aromatic ring with nitric acid | -18.6 | -16.8
N#CC(O)(CC1CO1)c1ccc([N+](=O)[O-])cc1 + ClCl ⇌ N#CC(O)(CC1(Cl)CO1)c1ccc([N+](=O)[O-])cc1 + Cl: chlorination of a saturated carbon | -27.6 | -26.6
N#CC(O)(CC1CO1)c1ccc([N+](=O)[O-])cc1 + O ⇌ NC(=O)C(O)(CC1CO1)c1ccc([N+](=O)[O-])cc1: addition of water to the C≡N bond | -25.3 | -13.5
N#CC(O)(c1ncns1)C1NC1C(=O)Nc1nccnn1 + ClCl ⇌ N#CC(O)(c1ncns1)C1NC1(Cl)C(=O)Nc1nccnn1 + Cl: chlorination of a saturated carbon | -18.4 | -17.8
N#CC(O)(c1ncns1)C1NC1C(=O)Nc1nccnn1 + ClCl ⇌ N#CC(O)(c1ncns1)C1(Cl)NC1C(=O)Nc1nccnn1 + Cl: chlorination of a saturated carbon | -23.3 | -22.7
N#CC(O)(c1ncns1)C1NC1C(=O)Nc1nccnn1 + ClCl ⇌ N#CC(O)(c1ncns1)C1NC1C(=O)Nc1ncc(Cl)nn1 + Cl: chlorination of the aromatic ring | -26.5 | -25.9
N#CC(O)(c1ncns1)C1NC1C(=O)Nc1nccnn1 ⇌ N#CC(=C1NC1C(=O)Nc1nccnn1)c1ncns1 + O: loss of water | 15.1 | 2.7
C=Cc1nc(C(C)=O)c[nH]1 + ClCl ⇌ C=Cc1nc(C(=O)CCl)c[nH]1 + Cl: chlorination of a saturated carbon | -24.6 | -23.9
C=Cc1nc(C(C)=O)c[nH]1 + Cl ⇌ CC(=O)c1c[nH]c(C(C)Cl)n1: addition of hydrogen chloride to the C=C bond | -14.3 | -3.3
C=Cc1nc(C(C)=O)c[nH]1 + CN ⇌ C=Cc1nc(C(C)=NC)c[nH]1 + O: imine formation with methylamine | -0.2 | 1.0
C=Cc1nc(C(C)=O)c[nH]1 + O ⇌ CC(=O)c1c[nH]c(C(C)O)n1: addition of water to the C=C bond | -10.7 | 0.5
NC1CCC(CCO)C1 ⇌ NC1CCC(CC=O)C1 + [H][H]: loss of hydrogen from the alcohol | 17.8 | 7.6
NC1CCC(CCO)C1 + C ⇌ CC1CCC(N)C1 + CCO: exchange of groups with methane | 5.0 | 1.0
NC1CCC(CCO)C1 + ClCl ⇌ NC1CCC(CC(O)Cl)C1 + Cl: chlorination of a saturated carbon | -32.6 | -33.7
NC1CCC(CCO)C1 ⇌ C=CC1CCC(N)C1 + O: loss of water | 10.2 | -2.7